Calculated positions (Å) and forces (eV/Å, ±0.009), distorted molecules. Atoms in the order of the SMILES, hydrogens last

C#C/C(C[N+](=O)[O-])=N\C

Energy above the relaxed shape: 1.820 eV

atom	x (Å)	y (Å)	z (Å)	Fx (eV/Å)	Fy (eV/Å)	Fz (eV/Å)
C1	-1.822	0.711	1.544	5.919	-3.141	-4.207
C2	-0.841	0.188	0.821	-8.931	4.326	6.366
C3	0.144	-0.298	0.040	6.450	4.031	1.596
C4	1.610	0.460	0.231	-4.786	0.270	3.596
N5	1.431	1.874	-0.105	1.475	1.133	-0.831
O6	0.651	2.204	-0.974	-0.764	-0.327	-0.107
O7	2.240	2.649	0.397	-0.131	-0.062	0.473
N8	0.221	-1.188	-0.777	-1.161	-3.437	-2.951
C9	-1.033	-1.854	-0.962	2.239	-4.539	0.434
H10	-2.586	1.104	2.193	0.307	-0.120	-0.272
H11	2.301	0.042	-0.370	2.114	-1.312	-2.164
H12	1.927	0.468	1.298	-0.193	-0.203	-0.834
H13	-1.811	-1.611	-0.362	-2.213	1.466	2.011
H14	-0.905	-2.983	-0.727	0.178	1.605	-0.436
H15	-1.355	-1.858	-1.932	-0.505	0.309	-2.677

O=C(O)C[C@@H](O)C(=O)CF

Energy above the relaxed shape: 0.261 eV

atom	x (Å)	y (Å)	z (Å)	Fx (eV/Å)	Fy (eV/Å)	Fz (eV/Å)
O1	-0.270	1.386	-1.264	-0.774	0.395	0.887
C2	-0.832	1.519	-0.185	1.602	-1.833	-0.236
O3	-1.673	2.490	0.110	-0.228	-0.009	0.380
C4	-0.554	0.564	0.991	0.700	1.730	-0.554
C5	-0.419	-0.882	0.546	-0.135	0.741	1.417
O6	-1.689	-1.349	0.204	-0.011	-0.520	-0.986
C7	0.551	-1.082	-0.586	0.073	-2.131	-0.852
O8	0.182	-1.804	-1.511	0.459	1.014	0.511
C9	2.013	-0.681	-0.515	-0.771	1.491	0.769
F10	2.322	-0.292	0.818	-0.037	-0.306	-1.156
H11	-1.745	2.997	-0.691	-0.207	0.672	-0.616
H12	0.371	0.963	1.484	-0.685	-0.536	-0.454
H13	-1.361	0.696	1.681	-0.427	-0.296	0.510
H14	-0.064	-1.403	1.473	0.099	0.006	-0.909
H15	-1.599	-1.791	-0.675	0.050	0.380	0.822
H16	2.651	-1.485	-0.816	0.251	-0.535	0.036
H17	2.154	0.179	-1.191	0.040	-0.265	0.433

NC/N=C/C=C\c1ccncc1

Energy above the relaxed shape: 5.916 eV

atom	x (Å)	y (Å)	z (Å)	Fx (eV/Å)	Fy (eV/Å)	Fz (eV/Å)
N1	-1.906	-3.716	-0.924	-2.030	-7.501	-10.084
C2	-1.116	-3.190	-0.073	3.802	1.314	7.503
N3	0.154	-2.607	-0.548	-1.827	-1.611	0.888
C4	0.305	-1.453	-0.080	5.123	0.934	-2.039
C5	1.689	-0.833	-0.441	-6.928	6.336	3.477
C6	1.770	0.603	-0.247	2.235	-5.650	-2.046
C7	0.958	1.695	0.084	-3.453	-0.454	2.411
C8	1.481	2.621	1.006	-12.021	2.498	-3.602
C9	0.464	3.816	1.328	0.234	-6.741	-2.316
N10	-0.852	3.722	0.976	2.157	-0.115	0.740
C11	-1.306	2.628	0.246	-0.341	1.115	-0.428
C12	-0.511	1.575	-0.224	3.066	5.111	3.405
H13	-2.114	-3.214	-1.801	-0.326	1.070	1.276
H14	-1.285	-4.478	-1.639	-1.865	1.711	2.999
H15	-1.814	-2.498	0.422	0.900	0.862	0.589
H16	-0.862	-4.023	0.929	-0.396	2.184	-3.021
H17	-0.374	-0.886	0.466	-1.286	0.743	1.201
H18	2.232	-1.454	-0.998	2.979	-1.943	-1.719
H19	2.724	0.933	-0.478	2.064	0.622	-0.483
H20	2.382	2.696	1.238	7.756	0.439	2.119
H21	0.930	4.362	2.068	-0.224	2.412	1.226
H22	-2.403	2.798	-0.017	1.637	-0.799	0.298
H23	-0.774	0.997	-0.993	-1.258	-2.537	-2.393

C[C@@H](O)C(=O)Cc1ccco1

Energy above the relaxed shape: 4.044 eV

atom	x (Å)	y (Å)	z (Å)	Fx (eV/Å)	Fy (eV/Å)	Fz (eV/Å)
C1	2.247	0.078	0.014	-1.026	3.837	-0.854
C2	1.184	-0.055	1.045	2.680	-5.887	3.707
O3	2.018	-0.354	2.340	-2.157	1.488	-0.860
C4	0.273	0.993	1.301	1.283	6.328	4.619
O5	0.384	1.742	2.456	-1.219	-4.049	-6.010
C6	-0.454	1.435	0.062	-3.697	-0.202	3.693
C7	-1.035	0.132	-0.546	-1.532	4.518	2.777
C8	-1.094	-0.127	-1.835	-0.759	-4.360	-1.102
C9	-1.921	-1.384	-1.806	-1.584	1.179	2.722
C10	-2.544	-1.500	-0.423	5.894	4.075	-8.868
O11	-2.029	-0.501	0.271	2.247	0.976	0.122
H12	2.953	-0.679	-0.002	0.965	-1.663	0.358
H13	2.787	1.051	0.250	-0.532	-1.089	-0.679
H14	1.730	0.119	-0.956	0.564	0.204	-0.036
H15	0.612	-1.052	0.793	0.765	1.742	0.757
H16	1.687	0.341	2.998	0.457	-1.222	-1.376
H17	0.199	1.929	-0.616	0.447	0.395	-0.487
H18	-1.262	2.202	0.598	1.618	-1.794	-2.156
H19	-0.454	0.209	-2.682	-0.774	-0.179	1.067
H20	-2.092	-1.929	-2.712	-0.388	-0.574	0.093
H21	-3.093	-2.227	-0.104	-3.251	-3.724	2.511

C=C(C)/C(CCC(=O)O)=N\C

Energy above the relaxed shape: 9.415 eV

atom	x (Å)	y (Å)	z (Å)	Fx (eV/Å)	Fy (eV/Å)	Fz (eV/Å)
C1	-2.181	-1.239	-0.652	3.124	-3.002	0.225
C2	-0.815	-1.158	-0.254	-6.954	-9.035	0.718
C3	-0.208	-2.654	0.298	-9.564	1.098	-24.404
C4	-0.161	-0.036	0.057	6.234	5.525	-6.844
C5	-0.212	0.638	1.244	-6.654	-3.055	7.368
C6	0.680	1.561	1.771	6.219	4.141	-1.009
C7	0.431	3.037	1.040	3.477	-3.659	3.504
O8	0.390	3.932	1.824	-1.315	2.160	-0.236
O9	0.955	2.982	-0.122	-0.607	0.089	-3.176
N10	0.638	0.597	-0.989	-3.123	-2.723	5.413
C11	0.773	-0.160	-2.146	2.281	-0.981	-4.247
H12	-2.813	-2.203	-0.920	1.914	1.826	1.059
H13	-2.648	-0.385	-0.947	-1.209	2.446	-0.735
H14	-0.772	-3.640	-0.076	0.756	2.695	1.346
H15	0.745	-2.645	-0.749	-2.148	-0.441	3.212
H16	0.234	-2.670	0.985	11.091	-0.276	18.117
H17	-1.296	1.133	1.360	1.624	-1.234	-0.417
H18	-0.440	-0.329	2.189	0.654	2.312	-2.632
H19	1.851	1.322	1.320	-3.012	0.457	1.352
H20	0.885	1.825	2.857	-1.208	-0.971	-1.297
H21	0.915	1.973	-0.543	0.124	1.457	0.466
H22	0.299	-1.165	-2.296	-0.414	1.214	0.583
H23	0.574	0.512	-3.041	-0.095	-0.928	0.916
H24	1.868	-0.476	-2.357	-1.194	0.886	0.719

C[S@@](=O)CN(C=O)CCO

Energy above the relaxed shape: 3.343 eV

atom	x (Å)	y (Å)	z (Å)	Fx (eV/Å)	Fy (eV/Å)	Fz (eV/Å)
C1	0.035	-2.213	-1.033	-4.230	-0.463	-2.008
S2	0.556	-0.832	-2.016	4.931	-1.784	2.794
O3	-0.597	-0.080	-2.269	-5.085	3.074	-1.563
C4	1.413	0.120	-0.510	-2.616	-3.149	1.000
N5	0.588	0.219	0.656	-0.013	-0.982	3.720
C6	0.831	-0.738	1.778	7.329	-1.250	-13.662
O7	1.591	-1.678	1.519	-1.025	0.904	1.577
C8	-0.050	1.527	1.101	-1.524	-6.188	-1.398
C9	-1.077	1.755	0.097	-1.225	6.250	-1.202
O10	-2.113	0.895	-0.010	0.073	-2.947	-2.109
H11	-0.750	-1.901	-0.291	1.042	0.139	-0.447
H12	-0.651	-2.840	-1.814	2.067	0.969	1.766
H13	0.839	-2.693	-0.578	1.171	-1.137	0.506
H14	2.193	-0.521	-0.239	1.748	-0.604	0.025
H15	1.613	1.034	-0.881	1.066	2.944	-1.341
H16	0.288	-0.618	2.492	-6.142	1.506	8.786
H17	-0.442	1.274	2.052	-0.644	0.133	0.977
H18	0.677	2.178	1.185	3.217	3.809	0.202
H19	-0.570	1.924	-0.947	-0.892	0.011	1.871
H20	-1.658	2.757	0.441	1.731	-1.347	-1.016
H21	-1.854	0.435	-0.871	-0.982	0.113	1.523